## Geometry of C1CS[C@@H]2[C@H](C1)C[C@@H]1CCN[C@@H]12, C10H17NS, computed (gas phase, Å, at the energy minimum)

29
C1CS[C@@H]2[C@H](C1)C[C@@H]1CCN[C@@H]12
H 0.507 -1.864 2.971
C -1.307 2.304 -1.131
H 2.804 -1.163 2.522
N 2.134 0.435 1.260
C -0.722 -1.272 0.101
H -1.206 0.271 -3.008
C -1.566 -0.033 -2.020
H -1.822 3.173 -0.723
H 1.049 -2.372 0.693
C 1.563 -0.331 0.158
H -0.103 -0.259 2.526
C -2.273 1.157 -1.382
C 0.660 -1.009 2.314
C 2.036 -0.380 2.470
H -1.189 -2.242 -0.069
H 2.124 0.245 3.357
S -0.036 1.884 0.086
C 0.625 -1.377 0.828
H -1.414 -0.664 0.685
C -0.385 -0.568 -1.217
H 2.330 -0.840 -0.438
H 0.142 -1.294 -1.849
H 3.073 0.753 1.072
C 0.670 0.469 -0.804
H 1.220 0.850 -1.667
H -0.828 2.610 -2.064
H -3.073 1.493 -2.046
H -2.737 0.869 -0.437
H -2.277 -0.845 -2.186

Rotational constants (GHz): 1.579, 0.684, 0.575